Computed deprotonation enthalpies (isolated molecules, 298.15 K, ±0.02 eV):

CC(C)[N+](=O)[O-]

| ion formed | atom | deprotonation enthalpy (eV) |
| --- | --- | --- |
| C[C-](C)[N+](=O)[O-] | C | 15.519 |

CC(C=O)CC(C)(C)C

| ion formed | atom | deprotonation enthalpy (eV) |
| --- | --- | --- |
| C[C-](C=O)CC(C)(C)C | C | 15.621 |

CC(C=O)CC(F)(F)F

| ion formed | atom | deprotonation enthalpy (eV) |
| --- | --- | --- |
| C[C-](C=O)CC(F)(F)F | C | 15.329 |

CC(C=O)CN(C)C

| ion formed | atom | deprotonation enthalpy (eV) |
| --- | --- | --- |
| C[C-](C=O)CN(C)C | C | 15.621 |

CC(C=O)CS(C)(=O)=O

| ion formed | atom | deprotonation enthalpy (eV) |
| --- | --- | --- |
| C[C-](C=O)CS(C)(=O)=O | C | 14.846 |
| CC(C=O)[CH-]S(C)(=O)=O | C | 15.504 |
| [CH2-]S(=O)(=O)CC(C)C=O | C | 15.691 |

CC(CBr)C(=O)O

| ion formed | atom | deprotonation enthalpy (eV) |
| --- | --- | --- |
| CC(CBr)C(=O)[O-] | O | 14.570 |

CC(CBr)C(N)=O

| ion formed | atom | deprotonation enthalpy (eV) |
| --- | --- | --- |
| CC(CBr)C([NH-])=O | N | 15.283 |

CC(CBr)S(C)(=O)=O

| ion formed | atom | deprotonation enthalpy (eV) |
| --- | --- | --- |
| [CH2-]S(=O)(=O)C(C)CBr | C | 15.513 |

CC(CC#N)C(C)(C)C

| ion formed | atom | deprotonation enthalpy (eV) |
| --- | --- | --- |
| CC([CH-]C#N)C(C)(C)C | C | 16.114 |

CC(CC#N)C(N)=O

| ion formed | atom | deprotonation enthalpy (eV) |
| --- | --- | --- |
| CC(CC#N)C([NH-])=O | N | 15.113 |
| CC([CH-]C#N)C(N)=O | C | 15.694 |
| C[C-](CC#N)C(N)=O | C | 15.739 |